Electron affinities of radicals (computed, gas phase, 298.15 K, machine-learned potential, ±0.5 kcal/mol)

radical	anion	electron affinity (kcal/mol)
COC(=O)c1cc([O])[nH]n1	COC(=O)c1cc([O-])[nH]n1	59.7
COC(=O)C1=N[N]C(O)=C1	COC(=O)c1cc(O)[n-]n1	72.5